## Geometry (calculated, gas phase, Å, at the energy minimum)

15
C6H5NO3
H 0.827 -1.789 1.032
H -1.050 -0.353 -1.592
O 3.103 -0.515 -0.506
O -2.953 1.439 -1.342
H -0.249 0.442 1.268
O 0.850 -1.786 -1.023
H 1.718 -1.680 -1.437
C -2.141 1.166 -0.489
C -0.194 -0.086 0.321
N -2.203 2.413 1.837
C 2.249 -0.399 0.336
C 0.906 -1.094 0.182
H 2.402 0.201 1.245
C -2.188 1.871 0.815
C -1.079 0.169 -0.647

Structure: N#CC(=O)/C=C/[C@@H](O)C=O